Relaxed molecules, calculated positions (Å). Atoms in no particular order

atom x y z
C1 1.309 0.323 -1.026
H2 -3.123 -0.888 1.033
H3 2.678 -0.412 0.457
C4 1.347 1.684 -0.733
Cl5 -3.637 -0.301 3.248
S6 -0.445 -2.105 0.905
H7 -0.960 -1.444 3.131
C8 0.697 -0.764 1.101
C9 -1.562 -1.729 2.271
H10 -2.099 -2.648 2.495
C11 1.733 -0.701 -0.004
C12 -2.518 -0.617 1.892
C13 0.424 0.929 -3.168
H14 0.774 -1.099 -2.554
H15 1.695 2.032 0.230
H16 1.847 -1.679 -0.472
H17 -1.982 0.305 1.695
C18 0.832 -0.056 -2.274
O19 0.635 0.040 1.998
H20 0.050 0.654 -4.146
C21 0.913 2.588 -1.693
N22 0.456 2.234 -2.899
H23 0.933 3.650 -1.487

Bonds of each atom but hydrogen, with their lengths:
C1: C4 1.393, C11 1.508, C18 1.389
C4: C1 1.393, H15 1.081, C21 1.388
Cl5: C12 1.786
S6: C8 1.772, C9 1.804
C8: S6 1.772, C11 1.516, O19 1.206
C9: S6 1.804, H7 1.088, H10 1.088, C12 1.515
C11: C1 1.508, H3 1.090, C8 1.516, H16 1.090
C12: H2 1.085, Cl5 1.786, C9 1.515, H17 1.085
C13: C18 1.391, H20 1.083, N22 1.333
C18: C1 1.389, C13 1.391, H14 1.081
O19: C8 1.206
C21: C4 1.388, N22 1.337, H23 1.082
N22: C13 1.333, C21 1.337

Double bond: C8=O19
Aromatic bonds: C1:C4, C1:C18, C4:C21, C13:C18, C13:N22, C21:N22

SMILES: O=C(Cc1ccncc1)SCCCl

Atoms in the order of the SMILES: O19, C8, C11, C1, C4, C21, N22, C13, C18, S6, C9, C12, Cl5

---

atom x y z
C1 0.043 -0.670 -2.147
C2 0.309 0.289 0.162
H3 2.423 -1.129 -0.866
H4 0.454 -0.643 -3.157
C5 0.485 1.086 2.282
H6 -2.103 -2.064 2.781
N7 0.945 1.080 1.031
N8 -0.743 -0.483 0.461
O9 -2.821 -2.030 0.857
C10 -1.193 -0.465 1.714
H11 -3.189 -0.729 2.399
C12 0.828 0.292 -1.264
H13 2.881 0.562 -0.617
H14 -0.342 2.036 -1.828
H15 -1.010 -0.398 -2.195
H16 -2.212 -1.769 0.152
C17 -0.596 0.323 2.687
C18 -2.381 -1.349 2.001
H19 2.704 -0.082 -2.259
C20 2.304 -0.114 -1.245
H21 0.109 -1.692 -1.778
H22 1.006 1.728 2.981
H23 1.271 2.415 -1.205
C24 0.701 1.716 -1.815
H25 1.080 1.747 -2.836
H26 -0.956 0.343 3.705

Bonds of each atom but hydrogen, with their lengths:
C1: H4 1.091, C12 1.524, H15 1.089, H21 1.089
C2: N7 1.336, N8 1.339, C12 1.518
C5: N7 1.333, C17 1.384, H22 1.083
N7: C2 1.336, C5 1.333
N8: C2 1.339, C10 1.331
O9: H16 0.967, C18 1.402
C10: N8 1.331, C17 1.387, C18 1.508
C12: C1 1.524, C2 1.518, C20 1.531, C24 1.532
C17: C5 1.384, C10 1.387, H26 1.080
C18: H6 1.094, O9 1.402, C10 1.508, H11 1.093
C20: H3 1.090, C12 1.531, H13 1.088, H19 1.091
C24: C12 1.532, H14 1.091, H23 1.089, H25 1.090

Aromatic bonds: C2:N7, C2:N8, C5:N7, C5:C17, N8:C10, C10:C17

SMILES: CC(C)(C)c1nccc(CO)n1

Atoms in the order of the SMILES: C20, C12, C24, C1, C2, N7, C5, C17, C10, C18, O9, N8